**Effects of one substituent (computed, gas phase, 298.15 K, machine-learned potential, ±2 kJ/mol)**

Bond dissociation enthalpy

substituent	molecule	product	bond dissociation enthalpy (kJ/mol)
dihydroxyboryl	C=C(C)c1cccc(B(O)O)c1	C=C(C)c1cc[c]c(B(O)O)c1 + [H]	462.6
H	isopropenylbenzene, C=C(C)c1ccccc1	C=C(C)c1cc[c]cc1 + [H]	471.0
benzyl	C=C(C)c1cccc(Cc2ccccc2)c1	C=C(C)c1cc[c]c(Cc2ccccc2)c1 + [H]	472.4
acetamido	C=C(C)c1cccc(NC(C)=O)c1	C=C(C)c1cc[c]c(NC(C)=O)c1 + [H]	473.8
chloromethyl	C=C(C)c1cccc(CCl)c1	C=C(C)c1cc[c]c(CCl)c1 + [H]	474.5
ethynyl	C#Cc1cccc(C(=C)C)c1	C#Cc1[c]ccc(C(=C)C)c1 + [H]	478.1

Deprotonation enthalpy

substituent	molecule	product	deprotonation enthalpy (kJ/mol)
cyano	C=CN1CC(C#N)CC1=O	C=CN1CC(C#N)[CH-]C1=O	1481.3
acetoxy	C=CN1CC(OC(C)=O)CC1=O	C=CN1CC(OC(C)=O)[CH-]C1=O	1485.2
carbamoyl	C=CN1CC(C(N)=O)CC1=O	C=CN1CC(C(N)=O)[CH-]C1=O	1486.1
acetyl	C=CN1CC(C(C)=O)CC1=O	C=CN1CC(C(C)=O)[CH-]C1=O	1492.7
methoxy	C=CN1CC(OC)CC1=O	C=CN1CC(OC)[CH-]C1=O	1499.8
hydroxymethyl	C=CN1CC(CO)CC1=O	C=CN1CC(CO)[CH-]C1=O	1501.7
methoxycarbonyl	C=CN1CC(C(=O)OC)CC1=O	C=CN1CC(C(=O)OC)[CH-]C1=O	1510.2
ethyl	C=CN1CC(CC)CC1=O	C=CN1CC(CC)[CH-]C1=O	1532.9